Computed conformers of NC[C@H]1CC[C@H](Cl)C1 (gas phase, atoms numbered as in the SMILES, hydrogens last, machine-learned potential, ±0.4 kJ/mol):

conformer: shape | relative energy (kJ/mol)
1: H9-N1-C2-C3 75°; N1-C2-C3-C4 -58° | 0.00
2: H9-N1-C2-C3 -64°; N1-C2-C3-C4 -177° | 0.24
3: H9-N1-C2-C3 60°; N1-C2-C3-C4 -179° | 1.47
4: H9-N1-C2-C3 -61°; N1-C2-C3-C4 -57° | 3.89
5: H9-N1-C2-C3 175°; N1-C2-C3-C4 63° | 4.59